Calculated positions (pm), relaxed positions (pm), forces (nN, ±0.014) and work on the way back, half of force times distance (zJ), distorted molecules. Atoms in the order of the SMILES, hydrogens last

COC(=O)CC(=O)/N=C/c1ccco1

| atom | x (pm) | y (pm) | z (pm) | x0 (pm) | y0 (pm) | z0 (pm) | Fx (nN) | Fy (nN) | Fz (nN) | work (zJ) |
| --- | --- | --- | --- | --- | --- | --- | --- | --- | --- | --- |
| C1 | -113.7 | 294.5 | -278.4 | -110.2 | 295.4 | -277.7 | 5.983 | 0.217 | 2.741 | 12 |
| O2 | -191.1 | 197.9 | -209.7 | -193.0 | 195.3 | -216.8 | -4.614 | 0.027 | -6.180 | 26 |
| C3 | -162.3 | 157.0 | -94.8 | -154.4 | 159.5 | -93.8 | 12.550 | 5.004 | 6.510 | 59 |
| O4 | -53.4 | 206.3 | -37.1 | -58.0 | 204.6 | -37.7 | -7.092 | -3.632 | -2.666 | 20 |
| C5 | -246.5 | 58.9 | -31.4 | -249.1 | 58.1 | -34.6 | -2.587 | -2.801 | -2.621 | 9 |
| C6 | -186.5 | -2.4 | 89.7 | -191.3 | 0.3 | 92.4 | -3.134 | 1.366 | 1.969 | 12 |
| O7 | -240.4 | 15.5 | 199.0 | -238.6 | 20.8 | 201.6 | 1.973 | -0.916 | -1.734 | -3 |
| N8 | -80.7 | -85.9 | 60.3 | -81.6 | -84.6 | 69.8 | 3.817 | 1.143 | 2.980 | 13 |
| C9 | 25.5 | -54.9 | 131.5 | 23.3 | -60.3 | 138.7 | -0.050 | -2.634 | 1.104 | 11 |
| C10 | 143.6 | -146.0 | 133.3 | 140.4 | -143.6 | 129.0 | -7.384 | 0.495 | -6.504 | 26 |
| C11 | 168.7 | -255.6 | 47.7 | 170.2 | -255.9 | 57.4 | 1.794 | 1.061 | 4.517 | 23 |
| C12 | 298.9 | -294.2 | 93.3 | 303.5 | -291.1 | 92.8 | 2.377 | 2.389 | 1.408 | 9 |
| C13 | 340.8 | -194.4 | 189.3 | 344.4 | -197.8 | 182.9 | 2.997 | -4.066 | -2.533 | 20 |
| O14 | 242.7 | -105.5 | 204.1 | 246.8 | -107.2 | 206.2 | 3.193 | 0.711 | 2.960 | 9 |
| H15 | -4.6 | 247.2 | -290.5 | -8.6 | 258.5 | -288.4 | -3.631 | 2.089 | 0.514 | 20 |
| H16 | -107.6 | 385.0 | -210.7 | -109.4 | 385.4 | -217.0 | 0.255 | -1.542 | -1.656 | 5 |
| H17 | -149.9 | 319.2 | -376.7 | -154.7 | 314.7 | -374.6 | -1.241 | -0.577 | 0.006 | 4 |
| H18 | -341.1 | 107.3 | -10.9 | -343.5 | 107.4 | -12.1 | -0.420 | -0.116 | 0.498 | 0 |
| H19 | -267.5 | -24.2 | -107.4 | -267.1 | -20.7 | -107.6 | 0.351 | 1.697 | 1.498 | 3 |
| H20 | 32.0 | 25.9 | 211.0 | 29.3 | 24.7 | 206.9 | -0.729 | -0.982 | -2.061 | 6 |
| H21 | 99.2 | -310.2 | -13.9 | 104.0 | -305.6 | -11.2 | 0.080 | 0.505 | -0.100 | 1 |
| H22 | 366.8 | -372.2 | 55.1 | 361.4 | -374.2 | 56.7 | -1.089 | 0.742 | 0.616 | 3 |
| H23 | 442.5 | -179.3 | 240.4 | 436.0 | -183.2 | 237.0 | -3.400 | -0.180 | -1.265 | 14 |

Sum of the work: 302 zJ. Energy above the relaxed shape: 312 zJ

CS[C@H]1CC[C@H](SC)CC1

| atom | x (pm) | y (pm) | z (pm) | x0 (pm) | y0 (pm) | z0 (pm) | Fx (nN) | Fy (nN) | Fz (nN) | work (zJ) |
| --- | --- | --- | --- | --- | --- | --- | --- | --- | --- | --- |
| C1 | 8.4 | -122.4 | -398.0 | 10.3 | -120.7 | -395.8 | 1.882 | 0.651 | 2.844 | 5 |
| S2 | -108.2 | -26.8 | -295.9 | -108.3 | -26.5 | -298.5 | -0.656 | 0.218 | -1.928 | 3 |
| C3 | -42.5 | -51.1 | -134.0 | -41.6 | -51.4 | -132.0 | 1.162 | -0.007 | 1.215 | 2 |
| C4 | 95.8 | 16.5 | -114.9 | 93.9 | 15.4 | -111.4 | -3.205 | 1.311 | 2.876 | 7 |
| C5 | 139.5 | -3.8 | 33.3 | 143.1 | -2.5 | 32.1 | 2.347 | -0.441 | -1.932 | 5 |
| C6 | 38.9 | 47.1 | 131.0 | 41.4 | 51.6 | 131.9 | 0.628 | 3.056 | 0.521 | 8 |
| S7 | 107.0 | 25.8 | 299.1 | 108.4 | 26.1 | 298.2 | -0.681 | -0.013 | -0.253 | 0 |
| C8 | -14.4 | 123.1 | 393.2 | -9.8 | 120.2 | 396.0 | 2.221 | -2.971 | 0.841 | 11 |
| C9 | -95.2 | -15.1 | 109.0 | -94.1 | -15.0 | 111.2 | -0.661 | -1.029 | 2.334 | 2 |
| C10 | -144.5 | 1.2 | -30.8 | -143.3 | 2.8 | -32.3 | 1.198 | 1.105 | -1.926 | 3 |
| H11 | -23.1 | -119.0 | -498.0 | -25.7 | -119.9 | -498.4 | -1.210 | -0.300 | -1.922 | 2 |
| H12 | 14.7 | -224.2 | -357.8 | 15.2 | -223.7 | -361.0 | -0.061 | 0.273 | -0.568 | 1 |
| H13 | 109.4 | -76.5 | -397.9 | 109.3 | -75.9 | -393.2 | -0.871 | -0.432 | 0.338 | 1 |
| H14 | -31.2 | -158.7 | -119.7 | -31.5 | -159.4 | -116.8 | 0.131 | -0.252 | 0.158 | 0 |
| H15 | 81.7 | 126.1 | -131.9 | 83.5 | 121.9 | -134.1 | 0.317 | -1.204 | -0.089 | 3 |
| H16 | 164.4 | -22.2 | -185.0 | 167.5 | -25.2 | -180.8 | 1.552 | -0.607 | -0.980 | 1 |
| H17 | 160.3 | -110.1 | 52.2 | 159.4 | -108.9 | 52.5 | -0.269 | 0.110 | -0.112 | 0 |
| H18 | 236.3 | 47.3 | 47.4 | 239.0 | 47.7 | 45.6 | -0.509 | -0.177 | 0.120 | -1 |
| H19 | 33.4 | 159.1 | 118.0 | 31.5 | 159.6 | 116.9 | -0.232 | -1.463 | 0.025 | 0 |
| H20 | 24.0 | 121.8 | 493.5 | 26.6 | 119.6 | 498.5 | 0.366 | 0.150 | 0.834 | 2 |
| H21 | -14.0 | 221.2 | 359.7 | -15.1 | 223.2 | 361.2 | -0.606 | 2.871 | -1.192 | 2 |
| H22 | -108.1 | 74.0 | 397.5 | -108.8 | 75.2 | 394.0 | -1.611 | -0.241 | -0.459 | 1 |
| H23 | -84.2 | -121.5 | 134.4 | -83.9 | -121.5 | 134.0 | -0.241 | 0.104 | -0.176 | 0 |
| H24 | -167.7 | 25.8 | 181.7 | -167.7 | 25.7 | 180.6 | 0.293 | -0.223 | -0.611 | 0 |
| H25 | -238.7 | -47.8 | -45.3 | -239.1 | -47.6 | -45.8 | -0.894 | -0.353 | -0.129 | 0 |
| H26 | -156.3 | 108.0 | -53.4 | -159.7 | 109.1 | -52.9 | -0.392 | -0.134 | 0.167 | 1 |

Sum of the work: 60 zJ. Energy above the relaxed shape: 60 zJ

C[Si](C)(C)COC(=O)/C=C\F

| atom | x (pm) | y (pm) | z (pm) | x0 (pm) | y0 (pm) | z0 (pm) | Fx (nN) | Fy (nN) | Fz (nN) | work (zJ) |
| --- | --- | --- | --- | --- | --- | --- | --- | --- | --- | --- |
| C1 | 309.7 | 58.5 | 35.6 | 309.7 | 58.5 | 35.6 | -0.016 | 0.673 | -0.281 | 0 |
| Si2 | 143.0 | -11.4 | -11.1 | 143.0 | -11.4 | -11.1 | 1.091 | 1.788 | -0.311 | 0 |
| C3 | 117.6 | -6.8 | -195.7 | 117.6 | -6.8 | -195.7 | -0.045 | -0.223 | 0.059 | 0 |
| C4 | 142.5 | -177.6 | 57.9 | 122.6 | -185.2 | 53.0 | -8.823 | -2.552 | -2.499 | 104 |
| C5 | 11.8 | 97.7 | 69.6 | 11.8 | 97.7 | 69.6 | -0.037 | -0.233 | 0.082 | 0 |
| O6 | -116.7 | 42.4 | 33.0 | -116.7 | 42.4 | 33.0 | -0.076 | 0.018 | -0.011 | 0 |
| C7 | -223.1 | 107.7 | 81.1 | -223.1 | 107.7 | 81.1 | 0.007 | 0.084 | 0.086 | 0 |
| O8 | -216.7 | 206.1 | 150.7 | -216.7 | 206.1 | 150.7 | 0.003 | -0.079 | -0.069 | 0 |
| C9 | -351.7 | 47.4 | 40.8 | -351.7 | 47.4 | 40.8 | -0.075 | -0.047 | -0.035 | 0 |
| C10 | -372.5 | -60.5 | -34.3 | -372.5 | -60.5 | -34.3 | 0.034 | 0.092 | 0.047 | 0 |
| F11 | -276.3 | -134.7 | -87.8 | -276.3 | -134.7 | -87.8 | 0.016 | -0.025 | -0.017 | 0 |
| H12 | 390.1 | -0.5 | -8.6 | 390.1 | -0.5 | -8.6 | -0.042 | -0.038 | -0.016 | 0 |
| H13 | 320.9 | 161.2 | 0.6 | 320.9 | 161.2 | 0.6 | 0.178 | 0.070 | 0.052 | 0 |
| H14 | 324.0 | 58.1 | 143.7 | 324.0 | 58.1 | 143.7 | -0.043 | -0.025 | 0.021 | 0 |
| H15 | 191.3 | -68.8 | -247.1 | 191.3 | -68.8 | -247.1 | -0.018 | 0.011 | 0.007 | 0 |
| H16 | 126.8 | 94.9 | -234.4 | 126.8 | 94.9 | -234.4 | 0.003 | -0.024 | 0.089 | 0 |
| H17 | 18.4 | -43.9 | -221.5 | 18.4 | -43.9 | -221.5 | -0.019 | -0.001 | -0.035 | 0 |
| H18 | 23.5 | -223.3 | 28.5 | 23.5 | -223.3 | 28.5 | 4.685 | 2.192 | 0.992 | 0 |
| H19 | 196.5 | -252.3 | 8.9 | 196.5 | -252.3 | 8.9 | 2.248 | -1.535 | -0.748 | 0 |
| H20 | 134.4 | -189.1 | 161.5 | 134.4 | -189.1 | 161.5 | 0.880 | -0.086 | 2.633 | 0 |
| H21 | 20.0 | 99.7 | 178.5 | 20.0 | 99.7 | 178.5 | -0.006 | 0.008 | -0.008 | 0 |
| H22 | 16.9 | 201.5 | 36.0 | 16.9 | 201.5 | 36.0 | 0.045 | -0.042 | -0.032 | 0 |
| H23 | -439.3 | 98.3 | 77.9 | -439.3 | 98.3 | 77.9 | 0.038 | -0.014 | -0.010 | 0 |
| H24 | -471.0 | -97.4 | -58.8 | -471.0 | -97.4 | -58.8 | -0.030 | -0.011 | 0.001 | 0 |

Sum of the work: 104 zJ. Energy above the relaxed shape: 127 zJ

COC(=O)/C=C/[C@@H](O)S(C)(=O)=O

| atom | x (pm) | y (pm) | z (pm) | x0 (pm) | y0 (pm) | z0 (pm) | Fx (nN) | Fy (nN) | Fz (nN) | work (zJ) |
| --- | --- | --- | --- | --- | --- | --- | --- | --- | --- | --- |
| C1 | -247.8 | 301.1 | 180.3 | -248.8 | 304.5 | 178.9 | -6.211 | 6.531 | -2.923 | 16 |
| O2 | -166.6 | 251.7 | 92.6 | -153.6 | 253.7 | 84.8 | 9.561 | -3.369 | -5.621 | 81 |
| C3 | -153.7 | 118.3 | 87.0 | -156.0 | 120.4 | 70.2 | -5.026 | 0.640 | -3.168 | 33 |
| O4 | -239.2 | 50.5 | 140.8 | -230.6 | 47.6 | 130.7 | 2.350 | -1.105 | 0.716 | 8 |
| C5 | -71.9 | 82.8 | -31.1 | -55.2 | 76.9 | -29.2 | 6.572 | -4.143 | -1.344 | 66 |
| C6 | -36.4 | -48.4 | -63.8 | -47.0 | -51.8 | -62.6 | -8.538 | -0.467 | 4.172 | 49 |
| C7 | 53.5 | -98.1 | -172.0 | 51.3 | -104.2 | -160.9 | -3.685 | -2.804 | 10.589 | 71 |
| O8 | 132.4 | -2.5 | -199.8 | 132.6 | -2.7 | -211.4 | 8.487 | 3.777 | -7.600 | 45 |
| S9 | 160.6 | -225.1 | -82.6 | 155.8 | -233.0 | -87.4 | -4.231 | -4.225 | -5.860 | 41 |
| C10 | 229.5 | -156.9 | 50.8 | 223.8 | -157.9 | 56.8 | 0.214 | -4.269 | 7.498 | 24 |
| O11 | 265.9 | -235.8 | -184.2 | 262.1 | -252.3 | -182.4 | -0.645 | -0.866 | 1.339 | 10 |
| O12 | 72.4 | -334.7 | -41.0 | 71.4 | -342.1 | -48.9 | 2.485 | 1.452 | -0.998 | -3 |
| H13 | -231.6 | 408.0 | 174.2 | -236.0 | 412.1 | 177.8 | -0.441 | 0.534 | 0.497 | 3 |
| H14 | -232.1 | 270.7 | 271.9 | -229.0 | 264.3 | 277.9 | 0.706 | -2.832 | 7.585 | 33 |
| H15 | -345.2 | 279.4 | 140.5 | -349.6 | 277.3 | 148.8 | -1.896 | 0.097 | 1.274 | 9 |
| H16 | 3.2 | 150.3 | -78.0 | 8.8 | 151.8 | -73.3 | -2.021 | 0.648 | 0.954 | -3 |
| H17 | -110.4 | -128.6 | -9.9 | -113.9 | -123.9 | -17.3 | 3.414 | 2.582 | -2.186 | 8 |
| H18 | -4.3 | -153.3 | -238.2 | -0.3 | -160.8 | -239.6 | -0.984 | -1.772 | -3.150 | 7 |
| H19 | 203.4 | -49.9 | -257.6 | 200.4 | -44.9 | -265.4 | -1.701 | 2.686 | 1.843 | 2 |
| H20 | 303.6 | -236.4 | 94.4 | 298.0 | -228.2 | 94.1 | -1.661 | 2.698 | -1.740 | 16 |
| H21 | 153.8 | -142.7 | 130.1 | 144.9 | -142.6 | 129.7 | 0.316 | -0.217 | -0.779 | -1 |
| H22 | 266.6 | -66.4 | 26.3 | 270.9 | -64.2 | 28.3 | 2.936 | 4.422 | -1.099 | 10 |

Sum of the work: 524 zJ. Energy above the relaxed shape: 513 zJ